**Conformers, computed (gas phase, atoms numbered as in the SMILES, hydrogens last, machine-learned potential, ±0.1 kcal/mol)**

CC(=O)Oc1cccc(CCc2ccccc2)c1:

{"conformer": "1", "shape": "C1-C2-O4-C5 -176°; C2-O4-C5-C6 -82°; C8-C9-C10-C11 90°; C9-C10-C11-C12 63°; C10-C11-C12-C13 83°", "relative_energy_kcal_per_mol": 0.00}
{"conformer": "2", "shape": "C1-C2-O4-C5 -180°; C2-O4-C5-C6 -116°; C8-C9-C10-C11 106°; C9-C10-C11-C12 -58°; C10-C11-C12-C13 95°", "relative_energy_kcal_per_mol": 0.22}
{"conformer": "3", "shape": "C1-C2-O4-C5 178°; C2-O4-C5-C6 122°; C8-C9-C10-C11 85°; C9-C10-C11-C12 63°; C10-C11-C12-C13 84°", "relative_energy_kcal_per_mol": 0.89}

CC(=O)Oc1cccc(CN)c1:

{"conformer": "1", "shape": "C1-C2-O4-C5 -180°; C2-O4-C5-C6 121°; C8-C9-C10-N11 -93°; C9-C10-N11-H21 -57°", "relative_energy_kcal_per_mol": 0.00}
{"conformer": "2", "shape": "C1-C2-O4-C5 180°; C2-O4-C5-C6 -76°; C8-C9-C10-N11 91°; C9-C10-N11-H21 -57°", "relative_energy_kcal_per_mol": 0.31}
{"conformer": "3", "shape": "C1-C2-O4-C5 -179°; C2-O4-C5-C6 76°; C8-C9-C10-N11 39°; C9-C10-N11-H21 -175°", "relative_energy_kcal_per_mol": 0.42}
{"conformer": "4", "shape": "C1-C2-O4-C5 -178°; C2-O4-C5-C6 -56°; C8-C9-C10-N11 -88°; C9-C10-N11-H21 -57°", "relative_energy_kcal_per_mol": 0.43}
{"conformer": "5", "shape": "C1-C2-O4-C5 5°; C2-O4-C5-C6 -107°; C8-C9-C10-N11 130°; C9-C10-N11-H21 174°", "relative_energy_kcal_per_mol": 3.68}

CC(=O)Oc1cccc(CP(C)C)c1:

{"conformer": "1", "shape": "C1-C2-O4-C5 -179°; C2-O4-C5-C6 120°; C8-C9-C10-P11 -91°; C9-C10-P11-C12 48°", "relative_energy_kcal_per_mol": 0.00}
{"conformer": "2", "shape": "C1-C2-O4-C5 178°; C2-O4-C5-C6 117°; C8-C9-C10-P11 -92°; C9-C10-P11-C12 49°", "relative_energy_kcal_per_mol": 0.01}
{"conformer": "3", "shape": "C1-C2-O4-C5 -179°; C2-O4-C5-C6 122°; C8-C9-C10-P11 -79°; C9-C10-P11-C12 -70°", "relative_energy_kcal_per_mol": 0.37}
{"conformer": "4", "shape": "C1-C2-O4-C5 -180°; C2-O4-C5-C6 118°; C8-C9-C10-P11 89°; C9-C10-P11-C12 -51°", "relative_energy_kcal_per_mol": 0.78}
{"conformer": "5", "shape": "C1-C2-O4-C5 180°; C2-O4-C5-C6 -78°; C8-C9-C10-P11 -89°; C9-C10-P11-C12 51°", "relative_energy_kcal_per_mol": 0.89}

CC(=O)Oc1cccc(C[SiH3])c1:

{"conformer": "1", "shape": "C1-C2-O4-C5 -180°; C2-O4-C5-C6 121°; C8-C9-C10-Si11 89°", "relative_energy_kcal_per_mol": 0.00}
{"conformer": "2", "shape": "C1-C2-O4-C5 179°; C2-O4-C5-C6 118°; C8-C9-C10-Si11 -92°", "relative_energy_kcal_per_mol": 0.03}
{"conformer": "3", "shape": "C1-C2-O4-C5 -179°; C2-O4-C5-C6 -60°; C8-C9-C10-Si11 -89°", "relative_energy_kcal_per_mol": 0.11}
{"conformer": "4", "shape": "C1-C2-O4-C5 180°; C2-O4-C5-C6 59°; C8-C9-C10-Si11 -92°", "relative_energy_kcal_per_mol": 0.12}
{"conformer": "5", "shape": "C1-C2-O4-C5 -180°; C2-O4-C5-C6 -64°; C8-C9-C10-Si11 97°", "relative_energy_kcal_per_mol": 0.13}

CC(=O)Oc1cccc(Cc2ccc(C)cc2)c1:

{"conformer": "1", "shape": "C1-C2-O4-C5 -180°; C2-O4-C5-C6 122°; C8-C9-C10-C11 -73°; C9-C10-C11-C12 132°", "relative_energy_kcal_per_mol": 0.00}
{"conformer": "2", "shape": "C1-C2-O4-C5 -180°; C2-O4-C5-C6 123°; C8-C9-C10-C11 -61°; C9-C10-C11-C12 120°", "relative_energy_kcal_per_mol": 0.15}
{"conformer": "3", "shape": "C1-C2-O4-C5 -179°; C2-O4-C5-C6 122°; C8-C9-C10-C11 114°; C9-C10-C11-C12 110°", "relative_energy_kcal_per_mol": 0.34}
{"conformer": "4", "shape": "C1-C2-O4-C5 179°; C2-O4-C5-C6 78°; C8-C9-C10-C11 -133°; C9-C10-C11-C12 58°", "relative_energy_kcal_per_mol": 0.34}
{"conformer": "5", "shape": "C1-C2-O4-C5 -179°; C2-O4-C5-C6 70°; C8-C9-C10-C11 117°; C9-C10-C11-C12 119°", "relative_energy_kcal_per_mol": 0.40}

CC(=O)Oc1cccc(Cc2cccs2)c1:

{"conformer": "1", "shape": "C1-C2-O4-C5 -180°; C2-O4-C5-C6 120°; C8-C9-C10-C11 -96°; C9-C10-C11-C12 -21°", "relative_energy_kcal_per_mol": 0.00}
{"conformer": "2", "shape": "C1-C2-O4-C5 -178°; C2-O4-C5-C6 -112°; C8-C9-C10-C11 103°; C9-C10-C11-C12 11°", "relative_energy_kcal_per_mol": 0.01}
{"conformer": "3", "shape": "C1-C2-O4-C5 179°; C2-O4-C5-C6 66°; C8-C9-C10-C11 -124°; C9-C10-C11-C12 -120°", "relative_energy_kcal_per_mol": 0.41}
{"conformer": "4", "shape": "C1-C2-O4-C5 180°; C2-O4-C5-C6 123°; C8-C9-C10-C11 104°; C9-C10-C11-C12 -13°", "relative_energy_kcal_per_mol": 0.45}
{"conformer": "5", "shape": "C1-C2-O4-C5 -178°; C2-O4-C5-C6 62°; C8-C9-C10-C11 87°; C9-C10-C11-C12 -1°", "relative_energy_kcal_per_mol": 0.48}